**Bonds broken and formed (computed, gas phase, 298.15 K, bond dissociation enthalpies in kJ/mol, from a machine-learned potential, ±2 kJ/mol)**

CC(=O)CC(=NO)OC(C)=O + hydrogen fluoride, F → CC(=O)OC(CF)=NO + acetaldehyde, CC=O: ΔH 90 kJ/mol
  broken: C-C in CC(=O)CC(=NO)OC(C)=O 299, F-H in hydrogen fluoride, F 570
  formed: C-F in CC(=O)OC(CF)=NO 406, C-H in acetaldehyde, CC=O 373

CC(=O)NCC(C)C + hydrogen peroxide, OO → methanol, CO + CC(C)CNC(=O)O: ΔH -262 kJ/mol
  broken: C-C in CC(=O)NCC(C)C 369, O-O in hydrogen peroxide, OO 210
  formed: C-O in methanol, CO 384, C-O in CC(C)CNC(=O)O 457

CCc1cc2ccc(C(C)=O)cc2o1 + hydrogen bromide, Br → CC(=O)c1ccc2cc(C(C)Br)oc2c1 + hydrogen, [H][H]: ΔH 58 kJ/mol
  broken: C-H in CCc1cc2ccc(C(C)=O)cc2o1 353, Br-H in hydrogen bromide, Br 365
  formed: C-Br in CC(=O)c1ccc2cc(C(C)Br)oc2c1 225, H-H in hydrogen, [H][H] 435

OCNCO + methane, C → ethanol, CCO + NCO: ΔH 15 kJ/mol
  broken: C-N in OCNCO 365, C-H in methane, C 438
  formed: C-C in ethanol, CCO 364, N-H in NCO 424

Fc1ccc(-c2cc[nH]n2)cc1 + methane, C → Cc1cc(-c2ccc(F)cc2)n[nH]1 + hydrogen, [H][H]: ΔH 38 kJ/mol
  broken: C-H in Fc1ccc(-c2cc[nH]n2)cc1 501, C-H in methane, C 438
  formed: C-C in Cc1cc(-c2ccc(F)cc2)n[nH]1 466, H-H in hydrogen, [H][H] 435